Computed effects of one substituent (gas phase, 298.15 K, from a machine-learned potential, ±1.8 kJ/mol)

Bond dissociation enthalpy

substituent: molecule, product, bond dissociation enthalpy (kJ/mol)
- methylsulfonyl: C=CCCCS(C)(=O)=O, C=CC[CH]CS(C)(=O)=O + [H], 410
- chloro: C=CCCCCl, C=CC[CH]CCl + [H], 412
- H: C=CCCC, C=CC[CH]C + [H], 414
- ethyl: C=CCCCCC, C=CC[CH]CCC + [H], 415
- amino: C=CCCCN, C=CC[CH]CN + [H], 416

- cyanomethyl: N#CCCCC(Cl)CN, N#CCCC[CH]CN + [Cl], 362
- allyl: C=CCCCC(Cl)CN, C=CCCC[CH]CN + [Cl], 363
- H: CCC(Cl)CN, CC[CH]CN + [Cl], 364
- amino: NCCC(Cl)CN, NC[CH]CCN + [Cl], 365
- ethyl: CCCCC(Cl)CN, CCCC[CH]CN + [Cl], 366

Deprotonation enthalpy

substituent: molecule, product, deprotonation enthalpy (kJ/mol)
- mercapto: O=C(CS)CCl, O=C([CH-]Cl)CS, 1454
- hydroxymethyl: O=C(CCl)CCO, O=C([CH-]Cl)CCO, 1454
- methoxy: COCC(=O)CCl, COCC(=O)[CH-]Cl, 1477
- phenyl: O=C(CCl)Cc1ccccc1, O=C([CH-]Cl)Cc1ccccc1, 1481
- ethyl: CCCC(=O)CCl, CCCC(=O)[CH-]Cl, 1488